**Conformers, computed (isolated molecules, atoms numbered as in the SMILES, hydrogens last, from a machine-learned potential, ±0.4 kJ/mol)**

CCO[C@]1(C(N)=O)CNC[C@H]2[C@H](CSC[C@@H]2NN)C1

{"conformer": "1", "shape": "C1-C2-O3-C4 169°; C2-O3-C4-C5 -72°; O3-C4-C5-N6 -35°; C4-C5-N6-H25 177°; C15-C16-N17-N18 61°", "delta_e_kj_per_mol": 0.00}
{"conformer": "2", "shape": "C1-C2-O3-C4 166°; C2-O3-C4-C5 -70°; O3-C4-C5-N6 -24°; C4-C5-N6-H25 -2°; C15-C16-N17-N18 179°; C10 on C11 axial; C19 on C12 equatorial; N17 on C16 axial", "delta_e_kj_per_mol": 3.66}
{"conformer": "3", "shape": "C1-C2-O3-C4 167°; C2-O3-C4-C5 -72°; O3-C4-C5-N6 -22°; C4-C5-N6-H25 -170°; C15-C16-N17-N18 63°", "delta_e_kj_per_mol": 8.29}
{"conformer": "4", "shape": "C1-C2-O3-C4 167°; C2-O3-C4-C5 -73°; O3-C4-C5-N6 -21°; C4-C5-N6-H25 -4°; C15-C16-N17-N18 172°", "delta_e_kj_per_mol": 12.46}
{"conformer": "5", "shape": "C1-C2-O3-C4 170°; C2-O3-C4-C5 -72°; O3-C4-C5-N6 -33°; C4-C5-N6-H25 178°; C15-C16-N17-N18 -65°", "delta_e_kj_per_mol": 22.30}

CCO[C@]1(C(N)=O)CNC[C@H]2[C@@H](CSC[C@H]2NN)C1

{"conformer": "1", "shape": "C1-C2-O3-C4 -74°; C2-O3-C4-C5 98°; O3-C4-C5-N6 18°; C4-C5-N6-H25 -4°; C15-C16-N17-N18 -54°; C10 on C11 equatorial; C19 on C12 equatorial; N17 on C16 axial", "delta_e_kj_per_mol": 0.00}
{"conformer": "2", "shape": "C1-C2-O3-C4 166°; C2-O3-C4-C5 -75°; O3-C4-C5-N6 -23°; C4-C5-N6-H25 2°; C15-C16-N17-N18 -60°; C10 on C11 equatorial; C19 on C12 equatorial; N17 on C16 axial", "delta_e_kj_per_mol": 7.59}
{"conformer": "3", "shape": "C1-C2-O3-C4 69°; C2-O3-C4-C5 -82°; O3-C4-C5-N6 -37°; C4-C5-N6-H25 19°; C15-C16-N17-N18 66°; hydrogen bond N18-H···N9 2.22 Å", "delta_e_kj_per_mol": 14.07}
{"conformer": "4", "shape": "C1-C2-O3-C4 178°; C2-O3-C4-C5 -173°; O3-C4-C5-N6 -7°; C4-C5-N6-H25 -178°; C15-C16-N17-N18 -177°; hydrogen bond N9-H···O7 2.24 Å", "delta_e_kj_per_mol": 15.96}
{"conformer": "5", "shape": "C1-C2-O3-C4 -165°; C2-O3-C4-C5 65°; O3-C4-C5-N6 -164°; C4-C5-N6-H25 -8°; C15-C16-N17-N18 -75°; hydrogen bond N6-H···N9 2.16 Å", "delta_e_kj_per_mol": 17.66}

CCO[C@]1(C(N)=O)CNC[C@H]2[C@@H](CSC[C@@H]2NN)C1

{"conformer": "1", "shape": "C1-C2-O3-C4 -166°; C2-O3-C4-C5 78°; O3-C4-C5-N6 16°; C4-C5-N6-H25 5°; C15-C16-N17-N18 69°; C10 on C11 equatorial; C19 on C12 equatorial; N17 on C16 equatorial", "delta_e_kj_per_mol": 0.00}
{"conformer": "2", "shape": "C1-C2-O3-C4 -168°; C2-O3-C4-C5 74°; O3-C4-C5-N6 24°; C4-C5-N6-H25 176°; C15-C16-N17-N18 63°", "delta_e_kj_per_mol": 4.25}
{"conformer": "3", "shape": "C1-C2-O3-C4 -180°; C2-O3-C4-C5 -171°; O3-C4-C5-N6 -4°; C4-C5-N6-H25 3°; C15-C16-N17-N18 176°; hydrogen bond N9-H···O7 2.24 Å", "delta_e_kj_per_mol": 4.28}
{"conformer": "4", "shape": "C1-C2-O3-C4 168°; C2-O3-C4-C5 -76°; O3-C4-C5-N6 -18°; C4-C5-N6-H25 -169°; C15-C16-N17-N18 67°", "delta_e_kj_per_mol": 8.02}
{"conformer": "5", "shape": "C1-C2-O3-C4 168°; C2-O3-C4-C5 -77°; O3-C4-C5-N6 -18°; C4-C5-N6-H25 -7°; C15-C16-N17-N18 146°", "delta_e_kj_per_mol": 11.95}

CCO[C@]1(C(N)=O)NCC[C@H]2C[C@@H]21

{"conformer": "1", "shape": "C1-C2-O3-C4 -176°; C2-O3-C4-C5 72°; O3-C4-C5-N6 40°; C4-C5-N6-H19 179°", "delta_e_kj_per_mol": 0.00}
{"conformer": "2", "shape": "C1-C2-O3-C4 107°; C2-O3-C4-C5 74°; O3-C4-C5-N6 37°; C4-C5-N6-H19 -7°", "delta_e_kj_per_mol": 5.61}
{"conformer": "3", "shape": "C1-C2-O3-C4 -165°; C2-O3-C4-C5 -52°; O3-C4-C5-N6 -87°; C4-C5-N6-H19 -179°", "delta_e_kj_per_mol": 6.00}
{"conformer": "4", "shape": "C1-C2-O3-C4 108°; C2-O3-C4-C5 -58°; O3-C4-C5-N6 -93°; C4-C5-N6-H19 179°", "delta_e_kj_per_mol": 9.28}

CCO[C@]1(C(N)=O)NCC[C@@H]2C[C@H]21

{"conformer": "1", "shape": "C1-C2-O3-C4 -170°; C2-O3-C4-C5 72°; O3-C4-C5-N6 36°; C4-C5-N6-H19 -180°; hydrogen bond N8-H···O7 2.15 Å", "delta_e_kj_per_mol": 0.00}
{"conformer": "2", "shape": "C1-C2-O3-C4 107°; C2-O3-C4-C5 71°; O3-C4-C5-N6 35°; C4-C5-N6-H19 -180°; hydrogen bond N8-H···O7 2.15 Å", "delta_e_kj_per_mol": 2.95}
{"conformer": "3", "shape": "C1-C2-O3-C4 -67°; C2-O3-C4-C5 86°; O3-C4-C5-N6 39°; C4-C5-N6-H19 -14°; hydrogen bond N8-H···O7 2.13 Å", "delta_e_kj_per_mol": 6.28}
{"conformer": "4", "shape": "C1-C2-O3-C4 -173°; C2-O3-C4-C5 170°; O3-C4-C5-N6 39°; C4-C5-N6-H19 -19°; hydrogen bond N8-H···O7 2.15 Å", "delta_e_kj_per_mol": 8.55}
{"conformer": "5", "shape": "C1-C2-O3-C4 -164°; C2-O3-C4-C5 -67°; O3-C4-C5-N6 -106°; C4-C5-N6-H19 -13°", "delta_e_kj_per_mol": 11.04}

CCO[C@@]1([C@H](O)c2ccc3ccccc3c2)CC[C@H](CN)CC1

{"conformer": "1", "shape": "C1-C2-O3-C4 177°; C2-O3-C4-C5 -70°; O3-C4-C5-O6 -46°; C4-C5-O6-H30 29°; C4-C5-C7-C8 -84°; O3 on C4 axial; C5 on C4 equatorial; C20 on C19 axial; hydrogen bond O6-H···O3 2.04 Å", "delta_e_kj_per_mol": 0.00}
{"conformer": "2", "shape": "C1-C2-O3-C4 178°; C2-O3-C4-C5 -78°; O3-C4-C5-O6 72°; C4-C5-O6-H30 -175°; C4-C5-C7-C8 76°; O3 on C4 axial; C5 on C4 equatorial; C20 on C19 axial", "delta_e_kj_per_mol": 9.63}
{"conformer": "3", "shape": "C1-C2-O3-C4 165°; C2-O3-C4-C5 -92°; O3-C4-C5-O6 -178°; C4-C5-O6-H30 179°; C4-C5-C7-C8 82°; O3 on C4 axial; C5 on C4 equatorial; C20 on C19 axial", "delta_e_kj_per_mol": 9.70}
{"conformer": "4", "shape": "C1-C2-O3-C4 81°; C2-O3-C4-C5 140°; O3-C4-C5-O6 51°; C4-C5-O6-H30 -43°; C4-C5-C7-C8 -105°; O3 on C4 equatorial; C5 on C4 axial; C20 on C19 equatorial; hydrogen bond O6-H···O3 2.05 Å", "delta_e_kj_per_mol": 16.51}
{"conformer": "5", "shape": "C1-C2-O3-C4 -169°; C2-O3-C4-C5 -67°; O3-C4-C5-O6 -52°; C4-C5-O6-H30 33°; C4-C5-C7-C8 -83°; hydrogen bond O6-H···O3 2.11 Å", "delta_e_kj_per_mol": 17.14}